## Computed reaction energies (isolated molecules, 298.15 K, ±2 kJ/mol)

reaction: type | ΔH (kJ/mol) | Gibbs energy of reaction (kJ/mol)
- NCc1cccs1 = N=Cc1cccs1 + [H][H]: reverse of the hydrogenation of the C=N bond | 80 | 46
- CC1COC(Cl)([N+](=O)[O-])C1 + Cl = CC1COC([N+](=O)[O-])C1 + ClCl: reverse of the chlorination of a saturated carbon | 107 | 105